Calculated heats of reaction (gas phase, 298.15 K, ±0.9 kcal/mol):

{"reaction": "C[Si](C)(C)c1ccc(CC(=O)O)c(Cl)c1 + Cl -> C[Si](C)(C)c1ccc(CC(=O)O)cc1 + ClCl", "type": "reverse of the chlorination of the aromatic ring", "delta_h_kcal_per_mol": 30.4}
{"reaction": "C[Si](C)(C)c1ccc(CC(=O)O)c([N+](=O)[O-])c1 + O -> C[Si](C)(C)c1ccc(CC(=O)O)cc1 + O[N+](=O)[O-]", "type": "reverse of the nitration of the aromatic ring with nitric acid", "delta_h_kcal_per_mol": 29.9}